# Vibrations (computed, gas phase, harmonic)

## N#C[C@@](N)(C[C@@H]1CO1)[C@@H]1CO1, C7H10N2O2

Frequencies (harmonic, cm-1): 58, 74, 107, 136, 151, 205, 245, 285, 302, 360, 364, 437, 462, 485, 576, 668, 717, 793, 836, 878, 879, 925, 932, 950, 1005, 1022, 1101, 1102, 1110, 1162, 1166, 1168, 1179, 1181, 1215, 1266, 1291, 1302, 1316, 1362, 1452, 1461, 1472, 1526, 1536, 1646, 2273, 3044, 3108, 3115, 3131, 3140, 3170, 3212, 3234, 3503, 3595
Zero-point energy: 445 kJ/mol
Entropy at 298.15 K (vibrations below 60 cm^-1 counted as 60): 430.4 J/(mol K)
Rotational constants (GHz): 1.470, 0.916, 0.720

## N#C[C@@](N)(C[C@@H]1CO1)[C@H]1CO1, C7H10N2O2

Frequencies (harmonic, cm-1): 60, 73, 93, 124, 149, 207, 221, 286, 311, 345, 367, 429, 456, 494, 616, 666, 678, 794, 837, 875, 881, 915, 935, 954, 995, 1050, 1092, 1097, 1102, 1158, 1167, 1169, 1172, 1175, 1210, 1261, 1292, 1306, 1328, 1366, 1439, 1462, 1475, 1536, 1537, 1660, 2276, 3047, 3108, 3116, 3127, 3139, 3155, 3213, 3227, 3496, 3584
Zero-point energy: 444 kJ/mol
Entropy at 298.15 K (vibrations below 60 cm^-1 counted as 60): 432.6 J/(mol K)
Rotational constants (GHz): 1.552, 0.891, 0.794

## N#C[C@@](N)(C[C@H]1CO1)[C@@H]1CO1, C7H10N2O2

Frequencies (harmonic, cm-1): 59, 73, 112, 134, 158, 185, 227, 290, 321, 348, 383, 428, 462, 481, 598, 652, 710, 787, 848, 866, 883, 912, 926, 960, 1001, 1027, 1073, 1102, 1110, 1166, 1170, 1174, 1180, 1198, 1228, 1270, 1289, 1302, 1313, 1370, 1436, 1457, 1474, 1533, 1536, 1663, 2276, 3054, 3112, 3118, 3120, 3147, 3148, 3215, 3220, 3506, 3598
Zero-point energy: 445 kJ/mol
Entropy at 298.15 K (vibrations below 60 cm^-1 counted as 60): 430.6 J/(mol K)
Rotational constants (GHz): 2.095, 0.720, 0.673